Computed proton affinities of C=CC(NC(=O)c1ccccc1)S(C)(=O)=O (isolated molecules, 298.15 K, from a machine-learned potential, ±0.03 eV):

ion formed: atom | proton affinity (eV)
C=CC(NC(=[OH+])c1ccccc1)S(C)(=O)=O: O | 9.437